Computed isomers (gas phase, 298.15 K)

C17H22BN2O2PS (±0.3 kcal/mol):

{"isomer": "CS[C@H]1CCC[C@]1(B(O)OC#Cc1c[nH]c2ccncc12)P(C)C", "enthalpy_above_the_lowest_of_these_kcal_per_mol": 0.0}
{"isomer": "CS[C@H]1CCC[C@@]1(B(O)OC#Cc1c[nH]c2ccncc12)P(C)C", "enthalpy_above_the_lowest_of_these_kcal_per_mol": 1.0}

C10H16O3Si (±0.6 kcal/mol):

{"isomer": "C[Si](C)(C)COC(=O)Cc1ccco1", "enthalpy_above_the_lowest_of_these_kcal_per_mol": 0.0}
{"isomer": "COc1ccc(COCOC[SiH3])cc1", "enthalpy_above_the_lowest_of_these_kcal_per_mol": 51.0}

C4H5F3N2O2S (±0.5 kcal/mol):

{"isomer": "N#CCNS(=O)(=O)CC(F)(F)F", "enthalpy_above_the_lowest_of_these_kcal_per_mol": 36.6}
{"isomer": "N#CCS(=O)(=O)NCC(F)(F)F", "enthalpy_above_the_lowest_of_these_kcal_per_mol": 33.5}
{"isomer": "O=C(O)CNC(=S)NC(F)(F)F", "enthalpy_above_the_lowest_of_these_kcal_per_mol": 0.0}
{"isomer": "CC(=O)NC(=S)NOC(F)(F)F", "enthalpy_above_the_lowest_of_these_kcal_per_mol": 42.1}
{"isomer": "CC(=O)ONC(=S)NC(F)(F)F", "enthalpy_above_the_lowest_of_these_kcal_per_mol": 44.4}
{"isomer": "COC(=O)NC(=S)NC(F)(F)F", "enthalpy_above_the_lowest_of_these_kcal_per_mol": 2.6}
{"isomer": "FC(F)(F)ONC(=S)N[C@H]1CO1", "enthalpy_above_the_lowest_of_these_kcal_per_mol": 80.2}

C10H17F2N3O2 (±0.3 kcal/mol):

{"isomer": "CC(=O)N[C@H]1CCCN[C@H](/C=N/OC(F)F)C1", "enthalpy_above_the_lowest_of_these_kcal_per_mol": 0.0}
{"isomer": "CC(=O)N[C@H]1CCCN[C@@H](/C=N/OC(F)F)C1", "enthalpy_above_the_lowest_of_these_kcal_per_mol": 1.7}
{"isomer": "CC(=O)N[C@H]1CCCN[C@@H](/C=N\\OC(F)F)C1", "enthalpy_above_the_lowest_of_these_kcal_per_mol": 2.1}
{"isomer": "CC(=O)N[C@H]1CCCN[C@H](/C=N\\OC(F)F)C1", "enthalpy_above_the_lowest_of_these_kcal_per_mol": 2.2}

C9H15N5O2S (±0.3 kcal/mol):

{"isomer": "NC(=O)[C@]1([C@H](O)n2ncnc2N)CCCSC1", "enthalpy_above_the_lowest_of_these_kcal_per_mol": 1.2}
{"isomer": "NC(=O)[C@]1([C@@H](O)n2ncnc2N)CCCSC1", "enthalpy_above_the_lowest_of_these_kcal_per_mol": 0.0}

C14H29N3O2S2 (±0.3 kcal/mol):

{"isomer": "CO[C@H](CN1CCCO[C@](S)(SC)C1)C[C@]1(N)CCNC1", "enthalpy_above_the_lowest_of_these_kcal_per_mol": 0.0}
{"isomer": "CO[C@H](CN1CCCO[C@@](S)(SC)C1)C[C@@]1(N)CCNC1", "enthalpy_above_the_lowest_of_these_kcal_per_mol": 0.9}
{"isomer": "CO[C@H](CN1CCCO[C@](S)(SC)C1)C[C@@]1(N)CCNC1", "enthalpy_above_the_lowest_of_these_kcal_per_mol": 3.4}
{"isomer": "CO[C@H](CN1CCCO[C@@](S)(SC)C1)C[C@]1(N)CCNC1", "enthalpy_above_the_lowest_of_these_kcal_per_mol": 0.7}

C15H20N4O2S (±0.3 kcal/mol):

{"isomer": "CS[C@H]1C[C@H](C#N)[C@H](C(=O)n2nnc3c2CCCC3)CCO1", "enthalpy_above_the_lowest_of_these_kcal_per_mol": 0.4}
{"isomer": "CS[C@H]1C[C@@H](C#N)[C@H](C(=O)n2nnc3c2CCCC3)CCO1", "enthalpy_above_the_lowest_of_these_kcal_per_mol": 0.0}
{"isomer": "CS[C@H]1C[C@H](C#N)[C@@H](C(=O)n2nnc3c2CCCC3)CCO1", "enthalpy_above_the_lowest_of_these_kcal_per_mol": 0.8}
{"isomer": "CS[C@H]1C[C@@H](C#N)[C@@H](C(=O)n2nnc3c2CCCC3)CCO1", "enthalpy_above_the_lowest_of_these_kcal_per_mol": 2.2}

C9H11NO3 (±0.2 kcal/mol):

{"isomer": "CC#C[C@H]1C(=O)NC(=O)[C@H]1COC", "enthalpy_above_the_lowest_of_these_kcal_per_mol": 1.0}
{"isomer": "CC#C[C@H]1C(=O)NC(=O)[C@@H]1COC", "enthalpy_above_the_lowest_of_these_kcal_per_mol": 0.0}